# Calculated enthalpies of isomers (isolated molecules, 298.15 K)

## C7H9BO4 (±0.2 kcal/mol)

isomer	ΔH relative to the lowest isomer listed (kcal/mol)
C=C/C=C(\C(C)=O)C(=O)B(O)O	0.0
C=C/C=C(/C(C)=O)C(=O)B(O)O	0.5

## C8H16O (±0.4 kcal/mol)

isomer	ΔH relative to the lowest isomer listed (kcal/mol)
CC(C)C1CCOCC1	6.8
C=C(C)COCC(C)C	22.6
C=CCCOCC(C)C	25.7
CC[C@H]1CCC[C@@H](C)O1	0.0
C=CCOCC(C)(C)C	24.0

## C10H10F2 (±0.2 kcal/mol)

isomer	ΔH relative to the lowest isomer listed (kcal/mol)
C/C(=C/c1ccc(F)cc1)CF	0.3
C/C(=C\c1ccc(F)cc1)CF	0.0

## C14H16N2 (±0.3 kcal/mol)

isomer	ΔH relative to the lowest isomer listed (kcal/mol)
C=C[C@H](N)C[C@H](C=C)c1ccc(C#N)cc1	0.0
C=C[C@H](N)C[C@@H](C=C)c1ccc(C#N)cc1	0.5

## C13H14O2 (±0.2 kcal/mol)

isomer	ΔH relative to the lowest isomer listed (kcal/mol)
O=CCC(=O)/C=C/CCc1ccccc1	0.0
O=CCC(=O)/C=C\CCc1ccccc1	2.9

## C16H24N4O3S (±1 kcal/mol)

isomer	ΔH relative to the lowest isomer listed (kcal/mol)
O[C@H](C1CCSCC1)N1CC[C@H]2OCC[C@]2(Oc2cnncn2)C1	38.0
CCOc1[nH]nc(C(=O)[C@H]2C[C@@H](C(C)(C)C)[C@](N)(C#N)S2)c1OC	37.8
CC(C)O[C@H]1S[C@H](CC(=O)n2cncn2)N(C=O)[C@@H]2CCC[C@]12C	0.0
COc1cnccc1C(=O)OCCC[C@H]1C[C@H]2SCN[C@@H]2NCN1	20.2
O=S(=O)([C@H]1CCNC1)[C@@]12NCC[C@]1(CNc1cccnc1)CCO2	23.0